## Enthalpies of homolysis, computed (gas phase, 298.15 K, machine-learned potential, ±2 kJ/mol)

### CCCC=CC(=O)CCC

bond: radicals formed, enthalpy of homolysis (kJ/mol)
C-C: [CH3] (methyl radical) + [CH2]CC=CC(=O)CCC, 377
C-C: [CH2]C (ethyl radical) + [CH2]C=CC(=O)CCC, 300
C-C: [CH2]CC + [CH]=CC(=O)CCC, 423
C-C: [CH]=CCCC + CCC[C]=O, 404
C-C: CCCC=C[C]=O + [CH2]CC, 348
C-C: [CH2]C(=O)C=CCCC + [CH2]C (ethyl radical), 348
C-C: [CH2]CC(=O)C=CCCC + [CH3] (methyl radical), 374
C-H: [CH2]CCC=CC(=O)CCC + [H] (hydrogen atom), 425
C-H: C[CH]CC=CC(=O)CCC + [H] (hydrogen atom), 414
C-H: CC[CH]C=CC(=O)CCC + [H] (hydrogen atom), 346
C-H: CCC[C]=CC(=O)CCC + [H] (hydrogen atom), 448
C-H: CCCC=[C]C(=O)CCC + [H] (hydrogen atom), 458
C-H: CC[CH]C(=O)C=CCCC + [H] (hydrogen atom), 383
C-H: C[CH]CC(=O)C=CCCC + [H] (hydrogen atom), 413
C-H: [CH2]CCC(=O)C=CCCC + [H] (hydrogen atom), 424

### CCCC=CC(=O)CCc1ccccc1

C-C: [CH3] (methyl radical) + [CH2]CC=CC(=O)CCc1ccccc1, 376
C-C: [CH2]C (ethyl radical) + [CH2]C=CC(=O)CCc1ccccc1, 301
C-C: [CH2]CC + [CH]=CC(=O)CCc1ccccc1, 425
C-C: [CH]=CCCC + O=[C]CCc1ccccc1, 405
C-C: CCCC=C[C]=O + [CH2]Cc1ccccc1, 351
C-C: [CH2]C(=O)C=CCCC + [CH2]c1ccccc1 (benzyl radical), 301
C-C: [CH2]CC(=O)C=CCCC + [c]1ccccc1 (phenyl radical), 430
C-H: [CH2]CCC=CC(=O)CCc1ccccc1 + [H] (hydrogen atom), 422
C-H: C[CH]CC=CC(=O)CCc1ccccc1 + [H] (hydrogen atom), 410
C-H: CC[CH]C=CC(=O)CCc1ccccc1 + [H] (hydrogen atom), 346
C-H: CCC[C]=CC(=O)CCc1ccccc1 + [H] (hydrogen atom), 448
C-H: CCCC=[C]C(=O)CCc1ccccc1 + [H] (hydrogen atom), 459
C-H: CCCC=CC(=O)[CH]Cc1ccccc1 + [H] (hydrogen atom), 387
C-H: CCCC=CC(=O)C[CH]c1ccccc1 + [H] (hydrogen atom), 372
C-H: CCCC=CC(=O)CCc1[c]cccc1 + [H] (hydrogen atom), 470
C-H: CCCC=CC(=O)CCc1c[c]ccc1 + [H] (hydrogen atom), 470
C-H: CCCC=CC(=O)CCc1cc[c]cc1 + [H] (hydrogen atom), 469

### CCCC=CC(=O)CN

C-C: [CH3] (methyl radical) + [CH2]CC=CC(=O)CN, 377
C-C: [CH2]C (ethyl radical) + [CH2]C=CC(=O)CN, 299
C-C: [CH2]CC + [CH]=CC(=O)CN, 423
C-C: [CH]=CCCC + NC[C]=O, 403
C-C: CCCC=C[C]=O + [CH2]N, 320
C-N: [CH2]C(=O)C=CCCC + [NH2] (amino radical), 336
C-H: [CH2]CCC=CC(=O)CN + [H] (hydrogen atom), 425
C-H: C[CH]CC=CC(=O)CN + [H] (hydrogen atom), 414
C-H: CC[CH]C=CC(=O)CN + [H] (hydrogen atom), 345
C-H: CCC[C]=CC(=O)CN + [H] (hydrogen atom), 447
C-H: CCCC=[C]C(=O)CN + [H] (hydrogen atom), 457
C-H: CCCC=CC(=O)[CH]N + [H] (hydrogen atom), 314
N-H: CCCC=CC(=O)C[NH] + [H] (hydrogen atom), 419

### CCCC=CC(=O)CN(C)C

C-C: [CH3] (methyl radical) + [CH2]CC=CC(=O)CN(C)C, 377
C-C: [CH2]C (ethyl radical) + [CH2]C=CC(=O)CN(C)C, 298
C-C: [CH2]CC + [CH]=CC(=O)CN(C)C, 425
C-C: [CH]=CCCC + CN(C)C[C]=O, 400
C-C: CCCC=C[C]=O + [CH2]N(C)C, 310
C-N: [CH2]C(=O)C=CCCC + C[N]C, 305
C-N: CCCC=CC(=O)C[N]C + [CH3] (methyl radical), 331
C-H: [CH2]CCC=CC(=O)CN(C)C + [H] (hydrogen atom), 425
C-H: C[CH]CC=CC(=O)CN(C)C + [H] (hydrogen atom), 415
C-H: CC[CH]C=CC(=O)CN(C)C + [H] (hydrogen atom), 343
C-H: CCC[C]=CC(=O)CN(C)C + [H] (hydrogen atom), 450
C-H: CCCC=[C]C(=O)CN(C)C + [H] (hydrogen atom), 458
C-H: CCCC=CC(=O)[CH]N(C)C + [H] (hydrogen atom), 330
C-H: [CH2]N(C)CC(=O)C=CCCC + [H] (hydrogen atom), 396

### CCCC=CC(=O)CNC(C)=O

C-C: [CH3] (methyl radical) + [CH2]CC=CC(=O)CNC(C)=O, 378
C-C: [CH2]C (ethyl radical) + [CH2]C=CC(=O)CNC(C)=O, 300
C-C: [CH2]CC + [CH]=CC(=O)CNC(C)=O, 429
C-C: [CH]=CCCC + CC(=O)NC[C]=O, 419
C-C: CCCC=C[C]=O + [CH2]NC(C)=O, 329
C-N: [CH2]C(=O)C=CCCC + CC([NH])=O, 383
C-N: CCCC=CC(=O)C[NH] + C[C]=O (acetyl radical), 409
C-C: CCCC=CC(=O)CN[C]=O + [CH3] (methyl radical), 373
C-H: [CH2]CCC=CC(=O)CNC(C)=O + [H] (hydrogen atom), 426
C-H: C[CH]CC=CC(=O)CNC(C)=O + [H] (hydrogen atom), 414
C-H: CC[CH]C=CC(=O)CNC(C)=O + [H] (hydrogen atom), 345
C-H: CCC[C]=CC(=O)CNC(C)=O + [H] (hydrogen atom), 452
C-H: CCCC=[C]C(=O)CNC(C)=O + [H] (hydrogen atom), 460
C-H: CCCC=CC(=O)[CH]NC(C)=O + [H] (hydrogen atom), 340
N-H: CCCC=CC(=O)C[N]C(C)=O + [H] (hydrogen atom), 464
C-H: [CH2]C(=O)NCC(=O)C=CCCC + [H] (hydrogen atom), 412

### CCCC=CC(=O)CS

C-C: [CH3] (methyl radical) + [CH2]CC=CC(=O)CS, 378
C-C: [CH2]C (ethyl radical) + [CH2]C=CC(=O)CS, 300
C-C: [CH2]CC + [CH]=CC(=O)CS, 425
C-C: [CH]=CCCC + O=[C]CS, 407
C-C: CCCC=C[C]=O + [CH2]S, 319
C-S: [CH2]C(=O)C=CCCC + [SH] (sulfanyl radical), 285
C-H: [CH2]CCC=CC(=O)CS + [H] (hydrogen atom), 425
C-H: C[CH]CC=CC(=O)CS + [H] (hydrogen atom), 414
C-H: CC[CH]C=CC(=O)CS + [H] (hydrogen atom), 344
C-H: CCC[C]=CC(=O)CS + [H] (hydrogen atom), 449
C-H: CCCC=[C]C(=O)CS + [H] (hydrogen atom), 457
C-H: CCCC=CC(=O)[CH]S + [H] (hydrogen atom), 337
S-H: CCCC=CC(=O)C[S] + [H] (hydrogen atom), 366